# Bond lengths and angles of CC(=O)C/C=C\[C@@H]1C[C@H]1C1CCC1, computed (isolated molecules, atoms numbered as in the SMILES, hydrogens last)

bond,length (Å)
C1-C2,1.507
C2=O3,1.212
C2-C4,1.519
C4-C5,1.510
C5=C6,1.338
C6-C7,1.470
C7-C8,1.514
C8-C9,1.496
C9-C10,1.494
C10-C11,1.547
C11-C12,1.544
C12-C13,1.544
C9-C7,1.514
C13-C10,1.548

angle,value (degrees)
C1-C2-O3,122.1
C1-C2-C4,116.5
O3-C2-C4,121.4
C2-C4-C5,110.8
C4-C5-C6,123.9
C5-C6-C7,125.9
C6-C7-C8,118.4
C6-C7-C9,119.0
C8-C7-C9,59.2
C7-C8-C9,60.4
C8-C9-C10,120.3
C8-C9-C7,60.4
C10-C9-C7,119.2
C9-C10-C11,119.0